Computed conformers (isolated molecules, atoms numbered as in the SMILES, hydrogens last, from a machine-learned potential, ±0.1 kcal/mol):

**CP(C)(=O)[C@@H]1C[C@@H](C=O)CO1**

{"conformer": "1", "shape": "C1-P2-C5-C6 175°; C6-C7-C8-O9 -4°", "delta_e_kcal_per_mol": 0.00}
{"conformer": "2", "shape": "C1-P2-C5-C6 179°; C6-C7-C8-O9 -4°", "delta_e_kcal_per_mol": 1.03}
{"conformer": "3", "shape": "C1-P2-C5-C6 174°; C6-C7-C8-O9 -116°", "delta_e_kcal_per_mol": 1.64}
{"conformer": "4", "shape": "C1-P2-C5-C6 70°; C6-C7-C8-O9 -121°", "delta_e_kcal_per_mol": 2.24}

**CP(C)(=O)[C@@H]1C[C@H](C=O)CO1**

{"conformer": "1", "shape": "C1-P2-C5-C6 66°; C6-C7-C8-O9 6°", "delta_e_kcal_per_mol": 0.00}
{"conformer": "2", "shape": "C1-P2-C5-C6 -79°; C6-C7-C8-O9 127°", "delta_e_kcal_per_mol": 0.54}
{"conformer": "3", "shape": "C1-P2-C5-C6 -175°; C6-C7-C8-O9 38°", "delta_e_kcal_per_mol": 0.55}
{"conformer": "4", "shape": "C1-P2-C5-C6 66°; C6-C7-C8-O9 -126°", "delta_e_kcal_per_mol": 0.58}
{"conformer": "5", "shape": "C1-P2-C5-C6 69°; C6-C7-C8-O9 121°", "delta_e_kcal_per_mol": 1.41}

**CS(=O)(=O)[C@@H]1C[C@@H](C(N)=O)CO1**

{"conformer": "1", "shape": "C1-S2-C5-C6 172°; C6-C7-C8-N9 -122°; C7-C8-N9-H20 3°", "delta_e_kcal_per_mol": 0.00}
{"conformer": "2", "shape": "C1-S2-C5-C6 175°; C6-C7-C8-N9 72°; C7-C8-N9-H20 11°; hydrogen bond N9-H···O12 2.15 Å", "delta_e_kcal_per_mol": 0.67}
{"conformer": "3", "shape": "C1-S2-C5-C6 176°; C6-C7-C8-N9 -167°; C7-C8-N9-H20 179°", "delta_e_kcal_per_mol": 0.78}
{"conformer": "4", "shape": "C1-S2-C5-C6 -63°; C6-C7-C8-N9 74°; C7-C8-N9-H20 176°; hydrogen bond N9-H···O12 2.14 Å", "delta_e_kcal_per_mol": 4.31}